A distorted molecule: computed positions (Å) and forces (eV/Å, ±0.009); atoms in the order of the SMILES, hydrogens last

## O=C(O)[C@H]1CCC=C[C@@H]1C(F)(F)F

Energy above the relaxed shape: 8.439 eV

| atom | x (Å) | y (Å) | z (Å) | Fx (eV/Å) | Fy (eV/Å) | Fz (eV/Å) |
| --- | --- | --- | --- | --- | --- | --- |
| O1 | 0.463 | -1.993 | -1.939 | -1.330 | -2.045 | -5.114 |
| C2 | 0.957 | -1.698 | -0.966 | 1.848 | 1.628 | 8.975 |
| O3 | 1.988 | -2.472 | -0.124 | -2.860 | 4.610 | -0.586 |
| C4 | 0.482 | -0.483 | -0.048 | -0.194 | 0.078 | -1.491 |
| C5 | 1.182 | 0.757 | -0.664 | 5.516 | -1.473 | 3.897 |
| C6 | 1.026 | 1.987 | 0.253 | -2.072 | 2.396 | -3.898 |
| C7 | -0.526 | 2.273 | 0.315 | 4.941 | -28.958 | -7.790 |
| C8 | -1.352 | 1.161 | 0.153 | -3.646 | 10.174 | 1.385 |
| C9 | -1.112 | -0.114 | -0.177 | 4.555 | -8.719 | -3.405 |
| C10 | -1.788 | -1.174 | 0.593 | -4.357 | 6.124 | 7.877 |
| F11 | -1.683 | -0.988 | 2.052 | 2.631 | 2.118 | 0.536 |
| F12 | -3.118 | -1.023 | 0.720 | -1.999 | 0.387 | -3.418 |
| F13 | -1.556 | -2.344 | 0.648 | 2.682 | -7.853 | -3.675 |
| H14 | 2.110 | -3.197 | -0.648 | 0.891 | -3.348 | -2.084 |
| H15 | 0.708 | -0.717 | 1.018 | 0.210 | 0.543 | -0.889 |
| H16 | 1.160 | 0.872 | -1.721 | -1.301 | 0.453 | -0.701 |
| H17 | 2.400 | 0.537 | -0.611 | -2.642 | 0.121 | 0.070 |
| H18 | 1.492 | 2.137 | 1.251 | 0.066 | -0.729 | -0.953 |
| H19 | 1.334 | 2.839 | -0.520 | 0.018 | -1.158 | 2.086 |
| H20 | -0.588 | 3.012 | 0.566 | -4.385 | 25.141 | 8.284 |
| H21 | -2.459 | 1.511 | 0.182 | 1.637 | -1.061 | 0.084 |
| H22 | -1.290 | -0.555 | -1.233 | -0.211 | 1.569 | 0.808 |

Bond to hydrogen, length, relaxed length, force on H away from its neighbour:
O3–H14 0.903 0.965 4.019
C4–H15 1.115 1.090 -0.922
C5–H16 1.063 1.091 0.773
C5–H17 1.239 1.090 -2.616
C6–H18 1.112 1.094 -0.926
C6–H19 1.191 1.091 -2.178
C7–H20 0.783 1.082 26.734
C8–H21 1.161 1.082 -1.878
C9–H22 1.158 1.093 -1.302